Reaction enthalpies from bond strengths (calculated, isolated molecules, 298.15 K, bond dissociation enthalpies in kJ/mol, machine-learned potential, ±2 kJ/mol)

COC(=O)C1CCCC(C)C1 + OO (hydrogen peroxide) → CO (methanol) + COC(=O)C1CCCC(O)C1; broken C-C in COC(=O)C1CCCC(C)C1 374.0, O-O in OO (hydrogen peroxide) 209.5; formed C-O in CO (methanol) 384.1, C-O in COC(=O)C1CCCC(O)C1 401.8; ΔH 583.5 - 785.9 = -202.4 kJ/mol

COC(=O)C1CCCC(OC)C1 + [H][H] (hydrogen) → C (methane) + COC1CCCC(C(=O)O)C1; broken C-O in COC(=O)C1CCCC(OC)C1 363.5, H-H in [H][H] (hydrogen) 435.4; formed C-H in C (methane) 438.0, O-H in COC1CCCC(C(=O)O)C1 455.6; ΔH 798.9 - 893.6 = -94.7 kJ/mol

COC(=O)C1CCCC(c2ccccc2)C1 + F (hydrogen fluoride) → FC1CCCC(c2ccccc2)C1 + COC=O (methyl formate); broken C-C in COC(=O)C1CCCC(c2ccccc2)C1 388.3, F-H in F (hydrogen fluoride) 570.3; formed C-F in FC1CCCC(c2ccccc2)C1 482.4, C-H in COC=O (methyl formate) 415.9; ΔH 958.6 - 898.3 = 60.3 kJ/mol